# Calculated conformers (isolated molecules, atoms numbered as in the SMILES, hydrogens last, machine-learned potential, ±0.4 kJ/mol)

## O/N=C/[C@]12CCC[C@@H](NO)[C@@H]1CNCC2

| conformer | shape | energy above the lowest (kJ/mol) |
| --- | --- | --- |
| 1 | H16-O1-N2-C3 -180°; N2-C3-C4-C5 -24°; C7-C8-N9-O10 77°; C8-N9-O10-H26 -124°; C3 on C4 axial; C15 on C4 equatorial; N9 on C8 equatorial; C12 on C11 equatorial; C3 on C4 axial; C5 on C4 equatorial; C8 on C11 equatorial | 0.00 |
| 2 | H16-O1-N2-C3 -179°; N2-C3-C4-C5 -27°; C7-C8-N9-O10 -57°; C8-N9-O10-H26 -126°; C3 on C4 axial; C15 on C4 equatorial; N9 on C8 equatorial; C12 on C11 equatorial; C3 on C4 axial; C5 on C4 equatorial; C8 on C11 equatorial | 1.92 |
| 3 | H16-O1-N2-C3 180°; N2-C3-C4-C5 -49°; C7-C8-N9-O10 -57°; C8-N9-O10-H26 -125°; C3 on C4 axial; C15 on C4 equatorial; N9 on C8 equatorial; C12 on C11 equatorial; C3 on C4 axial; C5 on C4 equatorial; C8 on C11 equatorial | 2.20 |
| 4 | H16-O1-N2-C3 178°; N2-C3-C4-C5 -85°; C7-C8-N9-O10 -147°; C8-N9-O10-H26 -131°; C3 on C4 axial; C15 on C4 equatorial; N9 on C8 equatorial; C12 on C11 equatorial; C3 on C4 axial; C5 on C4 equatorial; C8 on C11 equatorial | 4.03 |
| 5 | H16-O1-N2-C3 180°; N2-C3-C4-C5 -11°; C7-C8-N9-O10 75°; C8-N9-O10-H26 -123° | 16.46 |

## O/N=C/[C@]12CCC[C@]1(B(O)O)NC[C@@H]2C(F)F

| conformer | shape | energy above the lowest (kJ/mol) |
| --- | --- | --- |
| 1 | H18-O1-N2-C3 180°; N2-C3-C4-C5 129°; C7-C8-B9-O10 -112°; C8-B9-O10-H26 -3°; C8-B9-O11-H27 -174°; hydrogen bond O10-H···N12 1.98 Å; hydrogen bond N12-H···N2 2.18 Å | 0.00 |
| 2 | H18-O1-N2-C3 -180°; N2-C3-C4-C5 -23°; C7-C8-B9-O10 -144°; C8-B9-O10-H26 177°; C8-B9-O11-H27 -177° | 20.52 |
| 3 | H18-O1-N2-C3 180°; N2-C3-C4-C5 -18°; C7-C8-B9-O10 -136°; C8-B9-O10-H26 176°; C8-B9-O11-H27 -175° | 27.84 |